## Tautomers, computed (gas phase, 298.15 K, machine-learned potential, ±2 kJ/mol)

tautomer A: tautomer B, ΔH (A to B) (kJ/mol), ΔG (A to B) (kJ/mol), B at equilibrium (%)
- C=CC(O)CC(=O)CCc1ccccc1: C=CC(O)C=C(O)CCc1ccccc1, 39.1, 41.5, <1
- C=CC(O)CC(=O)CCc1ccccc1: C=CC(O)CC(O)=CCc1ccccc1, 41.9, 42.5, <1
- C=CC(O)CC(=O)COc1ccccc1: C=CC(O)CC(O)=COc1ccccc1, 30.8, 28.5, <1
- C=CC(O)CC(=O)COc1ccccc1: C=CC(O)C=C(O)COc1ccccc1, 33.8, 35.7, <1
- C=CCC(=O)CC(O)CF: C=CC=C(O)CC(O)CF, 20.1, 21.9, <1
- C=CCC(=O)CC(O)CF: CC=CC(O)=CC(O)CF, 17.8, 18.8, <1
- C=CCC(=O)CC(O)CF: C=CCC(O)=CC(O)CF, 36.2, 37.6, <1
- C=CCC(=O)CC(O)CF: CC=CC(=O)CC(O)CF, -19.3, -20.1, >99